Reaction thermochemistry, computed (isolated molecules, 298.15 K, ±0.9 kcal/mol)

reaction: reaction enthalpy (kcal/mol), Gibbs energy of reaction (kcal/mol), log10 K
COC(=O)Cc1cccc(-c2ccc(Cl)o2)c1 + Cl (hydrogen chloride) → COC(=O)Cc1cccc(-c2ccco2)c1 + ClCl (chlorine): 26.6, 25.9, -19.0
COC(=O)Cc1cc(-c2ccco2)ccc1[N+](=O)[O-] + O (water) → COC(=O)Cc1cccc(-c2ccco2)c1 + O[N+](=O)[O-] (nitric acid): 29.5, 27.5, -20.1
COC(=O)Cc1ccc([N+](=O)[O-])c(-c2ccco2)c1 + O (water) → COC(=O)Cc1cccc(-c2ccco2)c1 + O[N+](=O)[O-] (nitric acid): 24.5, 22.8, -16.7
COC(=O)C(Cl)c1cccc(-c2ccco2)c1 + Cl (hydrogen chloride) → COC(=O)Cc1cccc(-c2ccco2)c1 + ClCl (chlorine): 25.5, 24.8, -18.2
COC(C)=O (methyl acetate) + Cc1cccc(-c2ccco2)c1 → COC(=O)Cc1cccc(-c2ccco2)c1 + C (methane): -1.4, 2.3, -1.7
CCc1cccc(-c2ccco2)c1 + COC=O (methyl formate) → COC(=O)Cc1cccc(-c2ccco2)c1 + C (methane): -8.5, -6.1, 4.5
O=C(Cc1cccc(-c2ccco2)c1)OCCl + Cl (hydrogen chloride) → COC(=O)Cc1cccc(-c2ccco2)c1 + ClCl (chlorine): 28.1, 26.9, -19.7
COC(=O)Cc1cccc(-c2cc(Cl)co2)c1 + Cl (hydrogen chloride) → COC(=O)Cc1cccc(-c2ccco2)c1 + ClCl (chlorine): 26.1, 25.5, -18.7
COC(=O)Cc1ccc([N+](=O)[O-])c(OO)c1 + O (water) → COC(=O)Cc1cccc(OO)c1 + O[N+](=O)[O-] (nitric acid): 26.3, 23.9, -17.5
COC(=O)Cc1cc(Cl)cc(OO)c1 + Cl (hydrogen chloride) → COC(=O)Cc1cccc(OO)c1 + ClCl (chlorine): 28.9, 28.4, -20.8
COC(=O)C(Cl)c1cccc(OO)c1 + Cl (hydrogen chloride) → COC(=O)Cc1cccc(OO)c1 + ClCl (chlorine): 25.0, 24.4, -17.9
COC(=O)Cc1cccc(O)c1 + CS(C)=O (dimethyl sulfoxide) → COC(=O)Cc1cccc(OO)c1 + CSC (dimethyl sulfide): 49.2, 48.4, -35.5
COC(=O)Cc1cc(OO)ccc1Cl + Cl (hydrogen chloride) → COC(=O)Cc1cccc(OO)c1 + ClCl (chlorine): 29.3, 28.7, -21.0
CO (methanol) + O=C(O)Cc1cccc(OO)c1 → COC(=O)Cc1cccc(OO)c1 + O (water): -5.1, -3.7, 2.7
O=C(Cc1cccc(OO)c1)OCCl + Cl (hydrogen chloride) → COC(=O)Cc1cccc(OO)c1 + ClCl (chlorine): 28.1, 27.2, -19.9
COC(=O)Cc1cccc(O)c1 + O (water) → COC(=O)Cc1cccc(OO)c1 + [H][H] (hydrogen): 79.7, 81.5, -59.8
CO (methanol) + CS(=O)(=O)Oc1cccc(CC(=O)O)c1 → COC(=O)Cc1cccc(OS(C)(=O)=O)c1 + O (water): -5.2, -3.8, 2.8
COC(=O)Cc1cccc(OS(=O)(=O)CCl)c1 + Cl (hydrogen chloride) → COC(=O)Cc1cccc(OS(C)(=O)=O)c1 + ClCl (chlorine): 20.5, 19.8, -14.5
COC(=O)Cc1cccc(O)c1 + CS(=O)(=O)O → COC(=O)Cc1cccc(OS(C)(=O)=O)c1 + O (water): -0.4, 1.9, -1.4
COC(C)=O (methyl acetate) + Cc1cccc(OS(C)(=O)=O)c1 → COC(=O)Cc1cccc(OS(C)(=O)=O)c1 + C (methane): -2.2, 1.8, -1.3
COC(=O)Cc1ccc(Cl)c(OS(C)(=O)=O)c1 + Cl (hydrogen chloride) → COC(=O)Cc1cccc(OS(C)(=O)=O)c1 + ClCl (chlorine): 26.6, 25.9, -19.0
COC(=O)C(Cl)c1cccc(OS(C)(=O)=O)c1 + Cl (hydrogen chloride) → COC(=O)Cc1cccc(OS(C)(=O)=O)c1 + ClCl (chlorine): 23.2, 22.7, -16.6
COC(=O)Cc1cc(OS(C)(=O)=O)cc([N+](=O)[O-])c1 + O (water) → COC(=O)Cc1cccc(OS(C)(=O)=O)c1 + O[N+](=O)[O-] (nitric acid): 28.6, 27.0, -19.8
COC(=O)Cc1cc(OS(C)(=O)=O)ccc1Cl + Cl (hydrogen chloride) → COC(=O)Cc1cccc(OS(C)(=O)=O)c1 + ClCl (chlorine): 27.7, 27.5, -20.1
COC(=O)Cc1cccc(P(=O)(OC)OC)c1[N+](=O)[O-] + O (water) → COC(=O)Cc1cccc(P(=O)(OC)OC)c1 + O[N+](=O)[O-] (nitric acid): 23.7, 21.1, -15.5
COC(=O)Cc1ccc(Cl)c(P(=O)(OC)OC)c1 + Cl (hydrogen chloride) → COC(=O)Cc1cccc(P(=O)(OC)OC)c1 + ClCl (chlorine): 27.1, 26.4, -19.4
COC(=O)Cc1cccc(P(=O)(OC)OC)c1Cl + Cl (hydrogen chloride) → COC(=O)Cc1cccc(P(=O)(OC)OC)c1 + ClCl (chlorine): 27.3, 26.4, -19.3
CO (methanol) + COC(=O)Cc1cccc(P(=O)(O)OC)c1 → COC(=O)Cc1cccc(P(=O)(OC)OC)c1 + O (water): -3.0, -1.7, 1.3
COC(=O)Cc1cccc(P(=O)(OC)OCCl)c1 + Cl (hydrogen chloride) → COC(=O)Cc1cccc(P(=O)(OC)OC)c1 + ClCl (chlorine): 29.0, 27.5, -20.2
CCc1cccc(P(=O)(OC)OC)c1 + COC=O (methyl formate) → COC(=O)Cc1cccc(P(=O)(OC)OC)c1 + C (methane): -8.3, -5.8, 4.2
COC(=O)Cc1ccc([N+](=O)[O-])c(P(=O)(OC)OC)c1 + O (water) → COC(=O)Cc1cccc(P(=O)(OC)OC)c1 + O[N+](=O)[O-] (nitric acid): 24.3, 22.8, -16.7
CO (methanol) + COP(=O)(OC)c1cccc(CC(=O)O)c1 → COC(=O)Cc1cccc(P(=O)(OC)OC)c1 + O (water): -4.9, -3.5, 2.6
COCCc1cc(C(=O)OC)cc([N+](=O)[O-])c1 + O (water) → COCCc1cccc(C(=O)OC)c1 + O[N+](=O)[O-] (nitric acid): 30.1, 28.6, -20.9
CCOC + COC(=O)c1cccc(C)c1 → COCCc1cccc(C(=O)OC)c1 + C (methane): -2.7, 0.4, -0.3
COCCc1ccc([N+](=O)[O-])c(C(=O)OC)c1 + O (water) → COCCc1cccc(C(=O)OC)c1 + O[N+](=O)[O-] (nitric acid): 24.5, 22.9, -16.8
COC=O (methyl formate) + COCCc1cccc(C)c1 → COCCc1cccc(C(=O)OC)c1 + C (methane): -10.1, -6.7, 4.9
COC(=O)c1cccc(CC(Cl)OC)c1 + Cl (hydrogen chloride) → COCCc1cccc(C(=O)OC)c1 + ClCl (chlorine): 34.9, 34.0, -25.0
CO (methanol) + COCCc1cccc(C(=O)O)c1 → COCCc1cccc(C(=O)OC)c1 + O (water): -4.9, -3.6, 2.6
COCCc1cc(Cl)cc(C(=O)OC)c1 + Cl (hydrogen chloride) → COCCc1cccc(C(=O)OC)c1 + ClCl (chlorine): 29.3, 28.8, -21.1
COCCc1cc(C(=O)OC)ccc1Cl + Cl (hydrogen chloride) → COCCc1cccc(C(=O)OC)c1 + ClCl (chlorine): 29.9, 29.2, -21.4
COC(Cl)Cc1cccc(C(C)(C)C)c1 + Cl (hydrogen chloride) → COCCc1cccc(C(C)(C)C)c1 + ClCl (chlorine): 34.9, 33.8, -24.8
COCCc1cc(C(C)(C)C)ccc1[N+](=O)[O-] + O (water) → COCCc1cccc(C(C)(C)C)c1 + O[N+](=O)[O-] (nitric acid): 29.8, 27.8, -20.4
COCCc1cccc(C(C)(C)C)c1[N+](=O)[O-] + O (water) → COCCc1cccc(C(C)(C)C)c1 + O[N+](=O)[O-] (nitric acid): 24.4, 22.3, -16.3
CCc1cccc(C(C)(C)C)c1 + COC (dimethyl ether) → COCCc1cccc(C(C)(C)C)c1 + C (methane): -5.9, -4.2, 3.1
COCC(Cl)c1cccc(C(C)(C)C)c1 + Cl (hydrogen chloride) → COCCc1cccc(C(C)(C)C)c1 + ClCl (chlorine): 29.0, 28.1, -20.6
COCCc1ccc(Cl)c(C(C)(C)C)c1 + Cl (hydrogen chloride) → COCCc1cccc(C(C)(C)C)c1 + ClCl (chlorine): 26.2, 25.0, -18.4
COCCc1cc(C(C)(C)C)ccc1Cl + Cl (hydrogen chloride) → COCCc1cccc(C(C)(C)C)c1 + ClCl (chlorine): 30.2, 29.3, -21.5